# Computed electron affinities of radicals (gas phase, 298.15 K, ±2 kJ/mol)

radical	anion	electron affinity (kJ/mol)
[CH2]C(=O)OCC=C=C[N+](=O)[O-]	[CH2-]C(=O)OCC=C=C[N+](=O)[O-]	226